Calculated geometry and vibrations (isolated molecules, Å, at the energy minimum):

CNC[C@@H]1[C@@H](F)[C@@H]1/C=C/[Si](C)(C)C, C10H20FNSi

33
C10H20FNSi
C -0.593 0.842 1.123
H 1.246 -1.207 -2.921
C 2.687 -1.075 -0.670
C 0.329 -0.126 1.008
C -3.578 0.863 1.749
H -2.379 -1.726 0.153
H 3.590 -1.592 -1.003
H 2.944 -0.976 -3.357
N 2.412 0.008 -1.598
H -1.829 2.110 -1.627
F 3.234 -1.258 3.021
C -2.486 -0.874 -0.521
H 0.075 -1.036 0.470
C -2.528 2.175 -0.793
H -3.473 -0.940 -0.981
H 1.974 -2.257 1.777
H -0.297 1.738 1.669
H -3.483 0.033 2.449
H 1.913 0.799 2.178
H 1.644 0.557 -1.231
Si -2.301 0.746 0.390
H 3.789 0.064 0.856
H -3.539 2.191 -1.202
C 2.451 -1.295 1.901
H -2.358 3.128 -0.290
H -1.744 -0.976 -1.315
C 2.899 -0.534 0.715
H -4.588 0.843 1.336
H 1.884 -1.828 -0.659
C 2.073 -0.484 -2.923
H 1.804 0.350 -3.567
C 1.698 -0.052 1.546
H -3.469 1.790 2.314

Frequencies (harmonic, cm-1): 17, 29, 64, 81, 94, 113, 136, 153, 166, 176, 179, 186, 194, 213, 233, 248, 270, 306, 330, 360, 380, 391, 478, 595, 621, 676, 700, 702, 734, 743, 774, 790, 816, 850, 863, 865, 886, 922, 950, 992, 1012, 1021, 1050, 1100, 1120, 1132, 1146, 1167, 1187, 1203, 1220, 1245, 1280, 1286, 1288, 1295, 1324, 1334, 1356, 1404, 1458, 1459, 1460, 1461, 1470, 1471, 1478, 1491, 1495, 1504, 1520, 1526, 1658, 2934, 2960, 3025, 3026, 3027, 3050, 3073, 3096, 3107, 3108, 3109, 3110, 3111, 3114, 3124, 3126, 3172, 3174, 3186, 3512
Zero-point energy: 177.3 kcal/mol
Entropy at 298.15 K (vibrations below 60 cm^-1 counted as 60): 561.9 J/(mol K)
Rotational constants (GHz): 0.821, 0.355, 0.276

CNC[C@@H]1[C@@H](F)[C@@H]1/C=C\[Si](C)(C)C, C10H20FNSi

33
C10H20FNSi
H 2.235 3.574 -0.500
H 3.057 1.185 -2.975
H 4.097 1.354 -1.562
C -0.950 0.107 -1.116
H 2.320 -0.456 0.865
H 3.435 -0.224 -1.985
F -3.384 1.929 1.001
H 2.868 1.160 1.303
H -1.143 -3.897 0.209
H -0.126 -1.719 0.761
H -1.407 -4.064 1.950
H 0.236 -3.974 1.323
H 0.510 3.290 -0.283
C -0.775 -3.593 1.198
C -2.096 -1.580 1.156
C 1.376 3.027 -0.892
C -2.886 0.790 0.435
N -0.783 -2.153 1.398
H -2.787 -1.977 1.903
C 2.045 0.600 0.856
Si 1.718 1.189 -0.889
C -1.425 0.750 0.126
C 0.286 0.235 -1.627
H -2.501 -1.865 0.172
H 1.186 3.383 -1.905
H -0.872 1.612 0.470
C 3.215 0.844 -1.951
C -2.032 -0.085 1.268
H -3.582 0.353 -0.269
H 0.469 -0.299 -2.556
H -1.678 -0.514 -1.632
H -1.798 0.301 2.251
H 1.173 0.717 1.499

Frequencies (harmonic, cm-1): 23, 34, 66, 75, 102, 118, 136, 142, 149, 165, 169, 199, 206, 223, 233, 246, 260, 304, 335, 353, 435, 454, 541, 574, 612, 676, 688, 701, 706, 722, 773, 782, 806, 831, 862, 864, 877, 918, 948, 990, 1012, 1017, 1045, 1100, 1108, 1124, 1137, 1165, 1188, 1204, 1222, 1249, 1279, 1289, 1290, 1297, 1315, 1333, 1395, 1414, 1457, 1459, 1460, 1460, 1469, 1471, 1477, 1492, 1496, 1505, 1518, 1526, 1641, 2940, 2965, 3026, 3026, 3028, 3050, 3074, 3105, 3105, 3108, 3110, 3111, 3114, 3116, 3125, 3128, 3170, 3176, 3188, 3511
Zero-point energy: 177.4 kcal/mol
Entropy at 298.15 K (vibrations below 60 cm^-1 counted as 60): 559.9 J/(mol K)
Rotational constants (GHz): 0.787, 0.429, 0.320

CNC[C@@H]1C[C@@H](B(O)O)CC[C@@H]1NS(=O)(=O)c1cccnc1, C13H22BN3O4S

44
C13H22BN3O4S
H -1.133 -0.464 2.587
C 0.403 2.809 1.909
O 0.494 -1.388 -3.396
H -1.244 1.036 0.573
H 5.306 0.002 -0.253
O 1.802 -3.049 -2.056
C -0.617 0.139 0.591
C 2.449 -0.558 -1.953
C -1.246 -0.850 1.572
H -3.809 -1.860 -0.526
H 3.643 -1.833 -0.705
C -2.120 -0.720 -1.223
O -3.291 1.177 2.302
H 1.524 0.927 -3.200
H -2.269 -2.631 -0.262
H -0.282 0.349 -1.518
N 0.686 1.413 2.225
C 3.528 -0.844 -1.125
H 4.923 2.225 -1.285
N 0.163 -1.608 -0.976
C 0.776 0.576 1.033
H 0.451 3.402 2.820
H -5.084 -0.424 0.302
H -0.605 2.905 1.509
H -2.671 0.225 -1.262
C 4.232 1.413 -1.467
C -2.711 -1.115 1.214
C 4.442 0.168 -0.881
C 2.337 0.708 -2.521
H -0.685 -1.792 1.560
N 3.209 1.690 -2.279
O -4.866 0.297 0.891
H 1.100 3.231 1.175
H 1.382 -0.301 1.275
C -0.675 -0.408 -0.835
H -2.419 1.073 2.687
S 1.194 -1.770 -2.215
H 1.280 1.098 0.206
B -3.639 0.157 1.468
H -3.093 -1.891 1.889
C -2.778 -1.664 -0.220
H 0.485 -2.066 -0.137
H 1.558 1.364 2.732
H -2.129 -1.148 -2.224

Frequencies (harmonic, cm-1): 19, 29, 45, 49, 51, 65, 72, 78, 111, 128, 162, 174, 183, 211, 244, 263, 298, 316, 325, 342, 355, 375, 401, 413, 420, 428, 451, 464, 472, 494, 521, 541, 558, 582, 610, 614, 627, 652, 677, 720, 754, 769, 802, 820, 825, 866, 883, 905, 934, 961, 962, 983, 987, 998, 1011, 1013, 1027, 1036, 1043, 1052, 1053, 1077, 1098, 1117, 1124, 1126, 1142, 1157, 1157, 1174, 1184, 1202, 1215, 1220, 1242, 1263, 1267, 1287, 1307, 1319, 1329, 1340, 1354, 1362, 1371, 1388, 1397, 1409, 1414, 1419, 1428, 1444, 1460, 1463, 1488, 1491, 1494, 1501, 1507, 1508, 1527, 1528, 1616, 1622, 2954, 2981, 2990, 3000, 3024, 3025, 3029, 3048, 3055, 3060, 3065, 3083, 3098, 3128, 3180, 3192, 3198, 3213, 3547, 3600, 3864, 3899
Zero-point energy: 230.2 kcal/mol
Entropy at 298.15 K (vibrations below 60 cm^-1 counted as 60): 643.7 J/(mol K)
Rotational constants (GHz): 0.410, 0.182, 0.144

CNC[C@@H]1C[C@H](B(O)O)CC[C@@H]1NS(=O)(=O)c1cccnc1, C13H22BN3O4S

44
C13H22BN3O4S
H -0.853 3.532 2.119
C -1.569 -0.141 0.003
C -1.712 0.538 -1.356
H 2.604 -0.603 -0.285
H -3.828 2.183 4.611
H 4.400 -3.551 -1.582
C 0.585 -1.218 -0.731
C -0.104 -0.390 0.358
H -2.078 -1.108 -0.023
H -2.043 0.454 0.786
N -2.409 2.953 3.343
H -1.504 -1.231 -2.547
B -1.063 0.475 -3.865
O 1.699 0.263 2.692
H 2.041 -1.983 0.639
H -0.934 -1.134 -4.971
C -0.963 0.593 3.797
H 0.046 -2.169 -0.790
H 4.626 -2.055 -0.653
H -0.036 -0.940 1.298
C -0.485 1.581 2.947
H -2.608 0.078 5.089
C -1.230 2.744 2.757
H 3.859 -3.461 0.092
H -2.770 0.665 -1.591
O -0.977 -0.182 -5.062
C 3.950 -2.899 -0.837
H -1.300 1.551 -1.328
O -1.144 1.833 -3.898
O 1.633 2.636 1.911
H -0.379 -0.299 3.971
H 0.928 -1.136 -2.857
C 0.458 -0.522 -2.085
S 1.028 1.355 2.066
C 2.026 -1.534 -0.358
C -2.188 0.808 4.413
N 0.613 0.877 0.573
H 1.012 0.423 -2.056
H 2.711 -2.062 -2.191
N 2.623 -2.493 -1.280
H 0.342 1.658 -0.008
H -1.123 2.171 -4.797
C -2.869 1.991 4.149
C -1.012 -0.252 -2.465

Frequencies (harmonic, cm-1): 14, 18, 28, 34, 44, 63, 67, 75, 112, 137, 150, 165, 182, 198, 221, 252, 254, 298, 316, 318, 334, 341, 372, 397, 406, 453, 459, 473, 492, 513, 526, 529, 567, 578, 598, 609, 630, 658, 684, 719, 755, 797, 807, 820, 832, 872, 900, 912, 939, 956, 968, 979, 987, 997, 1010, 1013, 1031, 1036, 1042, 1052, 1065, 1092, 1099, 1115, 1123, 1137, 1139, 1144, 1158, 1188, 1200, 1207, 1212, 1220, 1259, 1266, 1276, 1280, 1312, 1318, 1338, 1351, 1355, 1360, 1373, 1383, 1396, 1407, 1413, 1420, 1429, 1445, 1460, 1467, 1488, 1490, 1494, 1502, 1502, 1507, 1512, 1526, 1618, 1621, 2978, 2979, 2982, 3007, 3023, 3025, 3030, 3053, 3064, 3067, 3075, 3078, 3080, 3124, 3180, 3183, 3203, 3216, 3523, 3578, 3847, 3888
Zero-point energy: 229.9 kcal/mol
Entropy at 298.15 K (vibrations below 60 cm^-1 counted as 60): 651.3 J/(mol K)
Rotational constants (GHz): 0.333, 0.170, 0.131

CNC[C@@H]1C[C@@H](C)[C@@H](N)CCC[C@@]1(N)Oc1cccc(C#CN)c1, C19H30N4O

54
C19H30N4O
H -1.027 -0.359 1.554
C -0.523 -3.981 3.939
H -3.173 3.092 -2.319
N 1.189 0.652 0.360
H 3.141 -0.785 -3.989
H 2.044 0.343 -0.091
H -3.137 1.801 -0.290
H -1.988 1.060 -1.836
H 1.728 1.343 -2.151
C -1.501 1.666 1.105
H 4.120 -1.448 -2.664
H 0.160 2.552 -0.785
C -2.437 2.480 0.205
C -1.175 0.232 0.648
C 0.001 3.632 -2.613
H 2.779 -1.734 0.442
H -0.713 3.818 -3.413
H -3.512 4.343 -1.352
N 2.300 -0.643 -2.027
C 0.371 -3.362 3.013
C -0.042 0.186 -1.715
H 3.680 -2.855 2.472
H 0.267 4.597 -2.180
H -1.191 -2.692 1.689
C 1.754 -3.397 3.227
H 0.901 3.196 -3.047
H 2.142 -3.895 4.104
C 3.431 -0.652 -2.939
C -0.128 -2.713 1.878
N -2.128 -5.047 5.631
H 1.854 -1.552 -2.002
H -1.381 4.261 -0.344
H -3.024 -5.304 5.249
O 0.232 -1.539 -0.164
C 0.739 -2.112 0.969
C -0.597 2.711 -1.556
H -2.033 -0.212 0.139
C 2.612 -2.809 2.309
C -1.781 3.378 -0.853
C -0.972 1.331 -2.127
H -1.728 -5.803 6.164
H 3.964 0.297 -2.860
C 0.078 -0.045 -0.192
H 1.131 0.367 -3.486
H -0.576 2.215 1.289
N -2.752 3.876 -1.832
H -3.057 3.128 0.831
C 1.313 0.363 -2.401
H -1.990 1.567 2.075
C 2.118 -2.169 1.178
H -0.979 1.373 -3.220
H -0.487 -0.737 -2.096
C -1.278 -4.515 4.717
H 1.264 0.498 1.356

Frequencies (harmonic, cm-1): 24, 30, 49, 65, 75, 82, 92, 103, 108, 123, 154, 166, 182, 188, 203, 220, 222, 237, 251, 265, 280, 281, 296, 308, 320, 328, 338, 370, 399, 414, 418, 435, 455, 467, 471, 487, 502, 516, 539, 555, 574, 584, 647, 650, 672, 699, 708, 729, 778, 793, 808, 829, 836, 876, 885, 891, 908, 910, 919, 928, 933, 956, 995, 997, 999, 1005, 1015, 1031, 1040, 1068, 1068, 1074, 1085, 1104, 1118, 1122, 1141, 1149, 1168, 1176, 1178, 1192, 1207, 1209, 1220, 1228, 1260, 1273, 1281, 1283, 1291, 1308, 1320, 1334, 1351, 1353, 1356, 1364, 1370, 1385, 1394, 1398, 1412, 1413, 1421, 1424, 1432, 1453, 1460, 1484, 1487, 1490, 1494, 1498, 1500, 1506, 1516, 1519, 1524, 1528, 1615, 1644, 1650, 1655, 1666, 2319, 2948, 2973, 3013, 3016, 3026, 3033, 3034, 3039, 3040, 3056, 3057, 3065, 3070, 3076, 3082, 3085, 3105, 3119, 3125, 3184, 3202, 3203, 3208, 3474, 3475, 3523, 3551, 3560, 3577, 3645
Zero-point energy: 299.0 kcal/mol
Entropy at 298.15 K (vibrations below 60 cm^-1 counted as 60): 693.0 J/(mol K)
Rotational constants (GHz): 0.357, 0.128, 0.101

CNC[C@@H]1C[C@@H](C)[C@@H](N)CCC[C@]1(N)Oc1cccc(C#CN)c1, C19H30N4O

54
C19H30N4O
H 0.839 4.051 -3.462
C -0.323 -1.412 2.917
N 1.264 0.219 0.784
H 0.346 2.246 -0.209
H -3.322 -1.332 -3.378
N -2.112 -1.396 -1.681
C 2.322 0.391 -2.823
H 0.802 4.268 -1.710
C 0.213 -1.309 6.427
H 1.670 -1.913 7.638
H 1.917 -0.395 1.254
H -1.988 0.540 -2.390
H 0.011 1.722 -3.190
C 0.509 2.211 -2.346
H 0.729 -1.787 -1.845
H -1.382 0.470 0.017
H -3.162 -2.925 -2.640
H 3.178 -0.182 -0.941
C -2.348 -1.127 1.631
H -0.573 -0.418 -2.772
H -1.551 -2.055 -1.157
C 2.552 -0.632 -1.712
H 2.780 3.236 -1.149
H 3.152 -1.434 -2.146
H 2.377 2.439 -3.276
C -1.030 -1.191 4.104
H 3.255 0.431 -3.389
N 0.867 -1.304 7.615
H 0.696 0.664 1.495
H 0.267 -1.463 8.408
H -1.161 2.395 -1.064
H 1.559 0.028 -3.518
C 0.355 3.720 -2.543
H -0.696 4.005 -2.591
H 0.730 -1.651 2.954
N 2.821 2.236 -1.287
H 1.732 -2.149 -0.471
H 2.465 1.796 -0.444
H -2.843 -1.130 0.670
H -2.953 -0.763 4.956
C -0.354 -1.244 5.362
O -0.269 -1.644 0.542
C -2.623 -2.013 -2.892
C -3.049 -0.911 2.813
H -4.114 -0.728 2.773
C 0.455 -0.529 -0.132
C -0.218 1.842 -1.050
C 1.351 -1.324 -1.078
H -1.839 -2.261 -3.620
C -0.619 0.386 -0.762
C 2.008 1.845 -2.435
C -0.975 -1.367 1.687
C -1.313 -0.219 -1.982
C -2.403 -0.932 4.041

Frequencies (harmonic, cm-1): 21, 39, 51, 66, 69, 80, 91, 100, 106, 129, 153, 166, 189, 206, 227, 243, 245, 253, 269, 278, 288, 303, 306, 324, 335, 350, 366, 370, 396, 403, 415, 417, 420, 427, 462, 500, 504, 528, 546, 570, 575, 626, 642, 647, 677, 693, 706, 727, 750, 793, 820, 828, 849, 865, 890, 892, 902, 909, 920, 930, 943, 950, 987, 996, 1002, 1009, 1015, 1019, 1038, 1067, 1070, 1091, 1098, 1105, 1110, 1127, 1144, 1156, 1166, 1174, 1183, 1187, 1209, 1212, 1217, 1237, 1252, 1271, 1285, 1297, 1298, 1314, 1324, 1332, 1335, 1353, 1368, 1372, 1375, 1396, 1400, 1406, 1409, 1419, 1424, 1434, 1442, 1455, 1460, 1483, 1484, 1490, 1496, 1498, 1504, 1506, 1510, 1519, 1525, 1532, 1617, 1643, 1649, 1660, 1672, 2319, 2953, 2958, 3010, 3019, 3021, 3025, 3025, 3029, 3034, 3044, 3046, 3065, 3070, 3081, 3082, 3095, 3099, 3109, 3120, 3184, 3197, 3202, 3207, 3468, 3490, 3527, 3551, 3574, 3579, 3644
Zero-point energy: 299.4 kcal/mol
Entropy at 298.15 K (vibrations below 60 cm^-1 counted as 60): 686.8 J/(mol K)
Rotational constants (GHz): 0.352, 0.131, 0.114